## Conformers (calculated, gas phase, atoms numbered as in the SMILES, hydrogens last, ±0.004 eV)

### CCOc1ocnc1OC(F)(F)OCO

conformer: shape | energy above the lowest (eV)
1: C1-C2-O3-C4 173°; C2-O3-C4-O5 72°; N7-C8-O9-C10 -94°; C8-O9-C10-F11 -177°; O9-C10-O13-C14 56°; hydrogen bond O15-H···N7 1.95 Å | 0.000
2: C1-C2-O3-C4 -178°; C2-O3-C4-O5 173°; N7-C8-O9-C10 -75°; C8-O9-C10-F11 -7°; O9-C10-O13-C14 -42°; hydrogen bond O15-H···N7 1.96 Å | 0.052
3: C1-C2-O3-C4 180°; C2-O3-C4-O5 73°; N7-C8-O9-C10 71°; C8-O9-C10-F11 125°; O9-C10-O13-C14 44°; hydrogen bond O15-H···N7 1.97 Å | 0.116
4: C1-C2-O3-C4 -174°; C2-O3-C4-O5 169°; N7-C8-O9-C10 -65°; C8-O9-C10-F11 -168°; O9-C10-O13-C14 127° | 0.159

### CS(=O)(=O)c1cccc(N)c1N

1: C1-S2-C5-C6 -104°; C8-C9-N10-H19 131°; C9-C11-N12-H21 -30°; hydrogen bond N12-H···O4 2.02 Å | 0.000
2: C1-S2-C5-C6 -93°; C8-C9-N10-H19 -138°; C9-C11-N12-H21 -179°; hydrogen bond N12-H···O3 2.01 Å | 0.060
3: C1-S2-C5-C6 -104°; C8-C9-N10-H19 -1°; C9-C11-N12-H21 -5°; hydrogen bond N12-H···O3 2.06 Å | 0.076

### CC(=O)N[C@H]1SC[C@H]1NC(=O)[C@H]1CCS1

1: C1-C2-N4-C5 -178°; C2-N4-C5-S6 -180°; C7-C8-N9-C10 -29°; C8-N9-C10-O11 -10°; N9-C10-C12-C13 176°; hydrogen bond N9-H···O3 2.00 Å | 0.000
2: C1-C2-N4-C5 -177°; C2-N4-C5-S6 -180°; C7-C8-N9-C10 -28°; C8-N9-C10-O11 -10°; N9-C10-C12-C13 177°; hydrogen bond N9-H···O3 1.99 Å | 0.001
3: C1-C2-N4-C5 -178°; C2-N4-C5-S6 180°; C7-C8-N9-C10 -32°; C8-N9-C10-O11 -9°; N9-C10-C12-C13 -178°; hydrogen bond N9-H···O3 2.01 Å | 0.014
4: C1-C2-N4-C5 -173°; C2-N4-C5-S6 172°; C7-C8-N9-C10 -153°; C8-N9-C10-O11 20°; N9-C10-C12-C13 -80° | 0.026

### CC(=O)N[C@H]1SC[C@H]1NC(=O)[C@@H]1CCS1

1: C1-C2-N4-C5 -176°; C2-N4-C5-S6 176°; C7-C8-N9-C10 -61°; C8-N9-C10-O11 4°; N9-C10-C12-C13 85°; hydrogen bond N9-H···O3 2.14 Å | 0.000
2: C1-C2-N4-C5 -177°; C2-N4-C5-S6 176°; C7-C8-N9-C10 -55°; C8-N9-C10-O11 4°; N9-C10-C12-C13 83°; hydrogen bond N9-H···O3 2.15 Å | 0.016
3: C1-C2-N4-C5 -176°; C2-N4-C5-S6 176°; C7-C8-N9-C10 -54°; C8-N9-C10-O11 4°; N9-C10-C12-C13 86°; hydrogen bond N9-H···O3 2.16 Å | 0.017
4: C1-C2-N4-C5 -172°; C2-N4-C5-S6 178°; C7-C8-N9-C10 -59°; C8-N9-C10-O11 11°; N9-C10-C12-C13 -168°; hydrogen bond N9-H···O3 2.03 Å | 0.040
5: C1-C2-N4-C5 -171°; C2-N4-C5-S6 178°; C7-C8-N9-C10 -58°; C8-N9-C10-O11 11°; N9-C10-C12-C13 -168°; hydrogen bond N9-H···O3 2.04 Å | 0.041

### CC(=O)N[C@H]1SC[C@@H]1NC(=O)[C@H]1CCS1

1: C1-C2-N4-C5 163°; C2-N4-C5-S6 160°; C7-C8-N9-C10 165°; C8-N9-C10-O11 -11°; N9-C10-C12-C13 -97° | 0.000
2: C1-C2-N4-C5 179°; C2-N4-C5-S6 178°; C7-C8-N9-C10 62°; C8-N9-C10-O11 -7°; N9-C10-C12-C13 -88° | 0.086

### CC(=O)N[C@H]1SC[C@@H]1NC(=O)[C@@H]1CCS1

1: C1-C2-N4-C5 -178°; C2-N4-C5-S6 160°; C7-C8-N9-C10 -61°; C8-N9-C10-O11 12°; N9-C10-C12-C13 92° | 0.000
2: C1-C2-N4-C5 163°; C2-N4-C5-S6 161°; C7-C8-N9-C10 166°; C8-N9-C10-O11 -10°; N9-C10-C12-C13 104° | 0.017
3: C1-C2-N4-C5 162°; C2-N4-C5-S6 158°; C7-C8-N9-C10 166°; C8-N9-C10-O11 -8°; N9-C10-C12-C13 87° | 0.038
4: C1-C2-N4-C5 179°; C2-N4-C5-S6 176°; C7-C8-N9-C10 59°; C8-N9-C10-O11 -6°; N9-C10-C12-C13 85°; hydrogen bond N9-H···O3 2.29 Å | 0.038
5: C1-C2-N4-C5 179°; C2-N4-C5-S6 178°; C7-C8-N9-C10 65°; C8-N9-C10-O11 -9°; N9-C10-C12-C13 -19°; hydrogen bond N9-H···O3 2.17 Å | 0.102